## Computed electron affinities of radicals (isolated molecules, 298.15 K, ±0.5 kcal/mol)

radical: anion, electron affinity (kcal/mol)
- CN(C)CC(C)(C)C[NH]: CN(C)CC(C)(C)C[NH-], 21.4
- COC(=O)[C](O)C1CC1: COC(=O)[C-](O)C1CC1, 23.7
- CC(C)C(O)C(=O)OCC[NH]: CC(C)C(O)C(=O)OCC[NH-], 29.2
- CC(C)[C](O)C(=O)OCCN: CC(C)[C-](O)C(=O)OCCN, 30.1
- CC(=O)NC1CCCC(C(C)C)[N]1: CC(=O)NC1CCCC(C(C)C)[N-]1, 33.1
- [CH2]C(=O)NC1CCCC(C(C)C)N1: [CH2-]C(=O)NC1CCCC(C(C)C)N1, 40.5
- CC#C[CH]C(=O)O: CC#C[CH-]C(=O)O, 44.7
- Cc1cccc(NC(=O)[CH]Br)c1: Cc1cccc(NC(=O)[CH-]Br)c1, 49.3
- [CH2]C(=O)NCC(O)CC(=O)O: [CH2-]C(=O)NCC(O)CC(=O)O, 56.0
- COC(=O)C([O])C1CC1: COC(=O)C([O-])C1CC1, 56.7
- CC(C)C([O])C(=O)OCCN: CC(C)C([O-])C(=O)OCCN, 60.3
- CC(=O)NCC(O)[CH]C(=O)O: CC(=O)NCC(O)[CH-]C(=O)O, 60.6
- CC(=O)[N]C1CCCC(C(C)C)N1: CC(=O)[N-]C1CCCC(C(C)C)N1, 66.6
- Cc1cccc([N]C(=O)CBr)c1: Cc1cccc([N-]C(=O)CBr)c1, 67.3
- CC#CCC([O])=O: CC#CCC(=O)[O-], 80.7
- CC(=O)[N]CC(O)CC(=O)O: CC(=O)[N-]CC(O)CC(=O)O, 85.5
- CC(=O)NCC(O)CC([O])=O: CC(=O)NCC(O)CC(=O)[O-], 94.1